**Reaction enthalpies from bond strengths, computed (gas phase, 298.15 K, bond dissociation enthalpies in kcal/mol, ±0.5 kcal/mol)**

Nc1nc(=O)[nH]cc1CCO + hydrogen bromide (Br) -> Nc1nc(=O)[nH]cc1CCBr + water (O)
Broken: C-O in Nc1nc(=O)[nH]cc1CCO 95.5, Br-H in hydrogen bromide (Br) 87.2
Formed: C-Br in Nc1nc(=O)[nH]cc1CCBr 70.1, O-H in water (O) 118.6
ΔH = 182.7 - 188.7 = -6.0 kcal/mol

O=C1CCC(Cc2ccccc2)CC1Cl + chlorine (ClCl) -> O=C1CCC(Cc2ccc(Cl)cc2)CC1Cl + hydrogen chloride (Cl)
Broken: C-H in O=C1CCC(Cc2ccccc2)CC1Cl 113.0, Cl-Cl in chlorine (ClCl) 57.8
Formed: C-Cl in O=C1CCC(Cc2ccc(Cl)cc2)CC1Cl 97.1, H-Cl in hydrogen chloride (Cl) 103.0
ΔH = 170.8 - 200.1 = -29.3 kcal/mol

Clc1nnoc1Cl + ammonia (N) -> NCl + Clc1cnno1
Broken: Cl-C in Clc1nnoc1Cl 101.4, N-H in ammonia (N) 107.2
Formed: Cl-N in NCl 61.3, C-H in Clc1cnno1 123.1
ΔH = 208.6 - 184.4 = 24.2 kcal/mol

CC(CCC=O)C(F)(F)F + hydrogen fluoride (F) -> CC(CCF)C(F)(F)F + formaldehyde (C=O)
Broken: C-C in CC(CCC=O)C(F)(F)F 83.3, F-H in hydrogen fluoride (F) 136.3
Formed: C-F in CC(CCF)C(F)(F)F 112.6, C-H in formaldehyde (C=O) 88.1
ΔH = 219.6 - 200.7 = 18.9 kcal/mol